Bond dissociation enthalpies, computed (gas phase, 298.15 K, ±0.02 eV)

**CC(C)(C)c1cnon1**

{"bond": "C-C", "radicals_formed": "methyl radical ([CH3]) + C[C](C)c1cnon1", "bond_dissociation_enthalpy_ev": 3.367}
{"bond": "C-C", "radicals_formed": "tert-butyl radical (C[C](C)C) + [c]1cnon1", "bond_dissociation_enthalpy_ev": 4.736}
{"bond": "C-H", "radicals_formed": "[CH2]C(C)(C)c1cnon1 + hydrogen atom ([H])", "bond_dissociation_enthalpy_ev": 4.482}
{"bond": "C-H", "radicals_formed": "CC(C)(C)c1[c]non1 + hydrogen atom ([H])", "bond_dissociation_enthalpy_ev": 5.142}

**COC(=O)CCF**

{"bond": "C-O", "radicals_formed": "methyl radical ([CH3]) + [O]C(=O)CCF", "bond_dissociation_enthalpy_ev": 3.843}
{"bond": "C-O", "radicals_formed": "methoxy radical (C[O]) + O=[C]CCF", "bond_dissociation_enthalpy_ev": 4.378}
{"bond": "C-C", "radicals_formed": "CO[C]=O + [CH2]CF", "bond_dissociation_enthalpy_ev": 4.070}
{"bond": "C-C", "radicals_formed": "[CH2]C(=O)OC + [CH2]F", "bond_dissociation_enthalpy_ev": 3.805}
{"bond": "C-F", "radicals_formed": "[CH2]CC(=O)OC + fluorine atom ([F])", "bond_dissociation_enthalpy_ev": 4.869}
{"bond": "C-H", "radicals_formed": "[CH2]OC(=O)CCF + hydrogen atom ([H])", "bond_dissociation_enthalpy_ev": 4.323}
{"bond": "C-H", "radicals_formed": "COC(=O)[CH]CF + hydrogen atom ([H])", "bond_dissociation_enthalpy_ev": 4.155}
{"bond": "C-H", "radicals_formed": "COC(=O)C[CH]F + hydrogen atom ([H])", "bond_dissociation_enthalpy_ev": 4.347}